**Conformers, computed (isolated molecules, atoms numbered as in the SMILES, hydrogens last, ±0.004 eV)**

**OC[C@H]1CCCSCC1**

conformer	shape	ΔE (eV)
1	H10-O1-C2-C3 64°; O1-C2-C3-C4 62°	0.000
2	H10-O1-C2-C3 -179°; O1-C2-C3-C4 64°	0.009
3	H10-O1-C2-C3 -64°; O1-C2-C3-C4 180°	0.024
4	H10-O1-C2-C3 180°; O1-C2-C3-C4 179°	0.029
5	H10-O1-C2-C3 -66°; O1-C2-C3-C4 -58°	0.052

**C=Cc1cc(S)cc(C(C)=O)n1**

conformer	shape	ΔE (eV)
1	C1-C2-C3-C4 -180°; C4-C5-S6-H17 180°; C7-C8-C9-C10 180°	0.000
2	C1-C2-C3-C4 179°; C4-C5-S6-H17 0°; C7-C8-C9-C10 180°	0.014
3	C1-C2-C3-C4 11°; C4-C5-S6-H17 179°; C7-C8-C9-C10 -180°	0.034
4	C1-C2-C3-C4 -14°; C4-C5-S6-H17 1°; C7-C8-C9-C10 -180°	0.048